**Reaction energies (computed, gas phase, 298.15 K, ±2 kJ/mol)**

reaction,type,ΔH (kJ/mol)
O=CCC#CCC=O + CO -> COC(O)CC#CCC=O,addition of methanol to the carbonyl group,-59
O=CCC#CCC=O + [H][H] -> O=CCC#CCCO,hydrogenation of the C=O bond,-87
O=CCC#CCC=O + C -> C#CCC=O + CCC=O,exchange of groups with methane,17
O=CCC#CCC=O + C -> C=O + CCC#CCC=O,exchange of groups with methane,36
O=CCC#CCC=O + [H][H] -> O=CCC=CCC=O,hydrogenation of the C#C bond to C=C,-172
O=CCC#CCC=O + CN -> CN=CCC#CCC=O + O,imine formation with methylamine,-23
O=CCC#CCC=O + O -> O=CCC#CCC(O)O,hydration of the carbonyl group,-45
O=CCC#CCC=O + NO -> O=CCC#CCC=NO + O,oxime formation,-55
O=CCC#CCO + ClCl -> O=CCC#CC(O)Cl + Cl,chlorination of a saturated carbon,-127
O=CCC#CCO + CN -> CN=CCC#CCO + O,imine formation with methylamine,-23
O=CCC#CCO -> O=CC#CCC=O + [H][H],loss of hydrogen from the alcohol,78
O=CCC#CCO + C#N -> N#CC(O)CC#CCO,addition of hydrogen cyanide to the carbonyl group,-63
O=CCC#CCO + NO -> OCC#CCC=NO + O,oxime formation,-54
O=CCC#CCO + C -> CC#CCO + CC=O,exchange of groups with methane,0
O=CCC#CCO + ClCl -> O=CC(Cl)C#CCO + Cl,chlorination of a saturated carbon,-102
O=CCC#CCO + [H][H] -> O=CCC=CCO,hydrogenation of the C#C bond to C=C,-176
O=CCC#CCS + O -> OC(O)CC#CCS,hydration of the carbonyl group,-40
O=CCC#CCS + C -> C#CCS + CCC=O,exchange of groups with methane,18
O=CCC#CCS + C -> C=O + CCC#CCS,exchange of groups with methane,37
O=CCC#CCS + [H][H] -> OCCC#CCS,hydrogenation of the C=O bond,-82
O=CCC#CCS + C#N -> N#CC(O)CC#CCS,addition of hydrogen cyanide to the carbonyl group,-65
O=CCC#CCS + [H][H] -> O=CCC=CCS,hydrogenation of the C#C bond to C=C,-176
O=CCC#CCS + ClCl -> O=CCC#CC(S)Cl + Cl,chlorination of a saturated carbon,-103
O=CCC#CCS + CO -> COC(O)CC#CCS,addition of methanol to the carbonyl group,-57
O=[N+]([O-])CC#CCBr + ClCl -> O=[N+]([O-])CC#CC(Cl)Br + Cl,chlorination of a saturated carbon,-94
O=[N+]([O-])CC#CCBr + C -> CC#CCBr + C[N+](=O)[O-],exchange of groups with methane,-11
O=[N+]([O-])CC#CCBr + N -> NCC#CC[N+](=O)[O-] + Br,exchange of bromine for amino,10
O=[N+]([O-])CC#CCBr + ClCl -> O=[N+]([O-])C(Cl)C#CCBr + Cl,chlorination of a saturated carbon,-92
O=[N+]([O-])CC#CCBr + [H][H] -> O=[N+]([O-])CC=CCBr,hydrogenation of the C#C bond to C=C,-192
O=[N+]([O-])CC#CCBr + Cl -> O=[N+]([O-])CC#CCCl + Br,exchange of bromine for chlorine,12
O=[N+]([O-])CC#CCBr + 3 [H][H] -> NCC#CCBr + 2 O,reduction of the nitro group with hydrogen,-452
O=[N+]([O-])CC#CCBr + C -> C#CCBr + CC[N+](=O)[O-],exchange of groups with methane,1
O=[N+]([O-])CC#CCCO + [H][H] -> O=[N+]([O-])CC=CCCO,hydrogenation of the C#C bond to C=C,-175
O=[N+]([O-])CC#CCCO + C -> CCC#CC[N+](=O)[O-] + CO,exchange of groups with methane,33
O=[N+]([O-])CC#CCCO -> C=CC#CC[N+](=O)[O-] + O,loss of water,41
O=[N+]([O-])CC#CCCO + 3 [H][H] -> NCC#CCCO + 2 O,reduction of the nitro group with hydrogen,-441
O=[N+]([O-])CC#CCCO -> O=CCC#CC[N+](=O)[O-] + [H][H],loss of hydrogen from the alcohol,89
O=[N+]([O-])CC#CCCO + ClCl -> O=[N+]([O-])C(Cl)C#CCCO + Cl,chlorination of a saturated carbon,-90
O=[N+]([O-])CC#CCCO + C -> CC#CCCO + C[N+](=O)[O-],exchange of groups with methane,1
O=[N+]([O-])CC#CCCO + ClCl -> O=[N+]([O-])CC#CCC(O)Cl + Cl,chlorination of a saturated carbon,-140
OCC#CCBr + C -> C#CCO + CCBr,exchange of groups with methane,13
OCC#CCBr + C -> CBr + CC#CCO,exchange of groups with methane,1
OCC#CCBr -> O=CC#CCBr + [H][H],loss of hydrogen from the alcohol,80
OCC#CCBr + ClCl -> OC(Cl)C#CCBr + Cl,chlorination of a saturated carbon,-125
OCC#CCBr + Cl -> OCC#CCCl + Br,exchange of bromine for chlorine,12
OCC#CCBr + [H][H] -> OCC=CCBr,hydrogenation of the C#C bond to C=C,-183
OCC#CCBr + ClCl -> OCC#CC(Cl)Br + Cl,chlorination of a saturated carbon,-95
OCC#CCBr + N -> NCC#CCO + Br,exchange of bromine for amino,14
OCC#CCF + [H][H] -> OCC=CCF,hydrogenation of the C#C bond to C=C,-182
OCC#CCF -> O=CC#CCF + [H][H],loss of hydrogen from the alcohol,80
OCC#CCF + C -> C#CCO + CCF,exchange of groups with methane,8
OCC#CCF + C -> CC#CCF + CO,exchange of groups with methane,9
OCC#CCF + ClCl -> OC(Cl)C#CCF + Cl,chlorination of a saturated carbon,-124
OCC#CCF + ClCl -> OCC#CC(F)Cl + Cl,chlorination of a saturated carbon,-113
OCC#CCO + [H][H] -> OCC=CCO,hydrogenation of the C#C bond to C=C,-179
OCC#CCO + ClCl -> OCC#CC(O)Cl + Cl,chlorination of a saturated carbon,-127
OCC#CCO + C -> CC#CCO + CO,exchange of groups with methane,9
OCC#CCO -> O=CC#CCO + [H][H],loss of hydrogen from the alcohol,80
OCC#CCO + C -> C#CCO + CCO,exchange of groups with methane,16
OCCC#CCC1CC1 -> C=CC#CCC1CC1 + O,loss of water,35
OCCC#CCC1CC1 + [H][H] -> CCCCC#CCCO,opening of the three-membered ring with hydrogen,-148
OCCC#CCC1CC1 + ClCl -> OCC(Cl)C#CCC1CC1 + Cl,chlorination of a saturated carbon,-115
OCCC#CCC1CC1 + C -> CCC#CCC1CC1 + CO,exchange of groups with methane,30
OCCC#CCC1CC1 + [H][H] -> OCCC=CCC1CC1,hydrogenation of the C#C bond to C=C,-161
OCCC#CCC1CC1 + ClCl -> OCCC#CC(Cl)C1CC1 + Cl,chlorination of a saturated carbon,-117
OCCC#CCC1CC1 + [H][H] -> CC(C)CC#CCCO,opening of the three-membered ring with hydrogen,-160
OCCC#CCC1CC1 + C -> C#CCC1CC1 + CCCO,exchange of groups with methane,33
SCC#CCC1CC1 + C -> C#CCC1CC1 + CCS,exchange of groups with methane,19
SCC#CCC1CC1 + [H][H] -> CCCCC#CCS,opening of the three-membered ring with hydrogen,-152
SCC#CCC1CC1 + [H][H] -> SCC=CCC1CC1,hydrogenation of the C#C bond to C=C,-171
SCC#CCC1CC1 + ClCl -> SC(Cl)C#CCC1CC1 + Cl,chlorination of a saturated carbon,-106
SCC#CCC1CC1 + [H][H] -> CC(C)CC#CCS,opening of the three-membered ring with hydrogen,-161
SCC#CCC1CC1 + C -> C#CCS + CCC1CC1,exchange of groups with methane,29
SCC#CCC1CC1 + ClCl -> SCC#CC(Cl)C1CC1 + Cl,chlorination of a saturated carbon,-116
SCC#CCCl + C -> C#CCS + CCCl,exchange of groups with methane,10
SCC#CCCl + ClCl -> SCC#CC(Cl)Cl + Cl,chlorination of a saturated carbon,-99
SCC#CCCl + [H][H] -> SCC=CCCl,hydrogenation of the C#C bond to C=C,-185
SCC#CCCl + O -> OCC#CCS + Cl,exchange of chlorine for hydroxyl,20
SCC#CCCl + ClCl -> SC(Cl)C#CCCl + Cl,chlorination of a saturated carbon,-103
SCC#CCCl + C -> CC#CCS + CCl,exchange of groups with methane,0
CC#N + C -> C#N + CC,exchange of groups with methane,45
CC#N + O -> CC(N)=O,addition of water to the C≡N bond,-67
CC#N + ClCl -> N#CCCl + Cl,chlorination of a saturated carbon,-83